Calculated positions (bohr), a relaxed molecule. Atoms in no particular order

{"atoms": ["H", "C", "H", "H", "H", "H", "C", "H", "C", "C", "C", "C", "C", "C", "H", "O", "H", "H", "H", "H", "H", "H", "H", "C"],
 "positions": [[0.345, 0.198, 4.058], [-1.237, -4.448, 4.811], [1.18, 3.849, 1.076], [0.478, -4.023, 5.843], [-4.028, -3.229, 2.307], [1.478, -3.167, -0.161], [1.715, -1.191, -0.696], [-2.739, 1.267, 3.401], [-1.313, -0.127, 2.866], [2.003, 1.744, -4.382], [-0.103, 3.134, -0.379], [2.189, -0.952, -3.526], [-0.594, 0.335, 0.105], [1.024, 3.575, -2.949], [-2.046, -6.305, 5.058], [-2.336, 4.61, -0.066], [2.717, 2.207, -6.243], [0.973, 5.509, -3.622], [-3.435, 4.237, -1.46], [3.36, -0.48, 0.337], [0.823, -2.096, -4.575], [-2.191, -0.217, -1.101], [4.048, -1.702, -4.013], [-2.309, -2.731, 3.314]]}

SMILES: C=CC[C@@H]1CCC=C[C@H]1O